**Reaction thermochemistry (computed, gas phase, 298.15 K, machine-learned potential, ±0.7 kcal/mol)**

| reaction | reaction enthalpy (kcal/mol) | Gibbs energy of reaction (kcal/mol) |
| --- | --- | --- |
| CC1(C2CCC2)OCCO1 + [H][H] (hydrogen) → CCC(C)C1(C)OCCO1 | -33.7 | -26.6 |
| CC1(C2CCC2)OCCO1 + ClCl (chlorine) → CC1(C2CCC2)OCC(Cl)O1 + Cl (hydrogen chloride) | -33.4 | -32.7 |
| CC1(C2CCC2)OCCO1 + [H][H] (hydrogen) → CCCCC1(C)OCCO1 | -33.2 | -26.5 |
| CC1(C2CCC2)OCCO1 + ClCl (chlorine) → ClCC1(C2CCC2)OCCO1 + Cl (hydrogen chloride) | -27.0 | -26.4 |
| CS(=O)(=O)CC(=O)C=CCC(=O)O + [H][H] (hydrogen) → CS(=O)(=O)CC(=O)CCCC(=O)O | -29.3 | -20.3 |
| CS(=O)(=O)CC(=O)C=CCC(=O)O + C#N (hydrogen cyanide) → CS(=O)(=O)CC(O)(C#N)C=CCC(=O)O | -9.3 | 2.6 |
| CS(=O)(=O)CC(=O)C=CCC(=O)O + Cl (hydrogen chloride) → CS(=O)(=O)CC(=O)C(Cl)CCC(=O)O | -13.1 | -1.6 |
| CS(=O)(=O)CC(=O)C=CCC(=O)O + BrBr (bromine) → CS(=O)(=O)CC(=O)C(Br)C(Br)CC(=O)O | -22.6 | -10.4 |
| CS(=O)(=O)CC(=O)C=CCC(=O)O + O (water) → CS(=O)(=O)CC(O)(O)C=CCC(=O)O | -8.0 | 5.6 |
| CS(=O)(=O)CC(=O)C=CCC(=O)O + C (methane) → CC(=O)C=CCC(=O)O + CS(C)(=O)=O (dimethyl sulfone) | 1.1 | -1.4 |
| CS(=O)(=O)CC(=O)C=CCC(=O)O + CN (methylamine) → CN=C(C=CCC(=O)O)CS(C)(=O)=O + O (water) | -2.4 | -1.1 |
| CS(=O)(=O)CC(=O)C=CCC(=O)O + CN (methylamine) → CNC(=O)CC=CC(=O)CS(C)(=O)=O + O (water) | -6.7 | -6.1 |
| COCCBBr + ClCl (chlorine) → COC(Cl)CBBr + Cl (hydrogen chloride) | -34.3 | -33.3 |
| COCCBBr + C (methane) → CBBr + CCOC | 1.1 | -1.2 |
| COCCBBr + C (methane) → CCBBr + COC (dimethyl ether) | 6.1 | 4.7 |
| COCCBBr + ClCl (chlorine) → COCC(Cl)BBr + Cl (hydrogen chloride) | -26.9 | -26.3 |